Binding of pairs of molecules, computed (isolated molecules, best geometry found, against the relaxed molecules far apart, ±0.4 kJ/mol)

pair	energy gained on contact (kJ/mol)	closest contact
hydroxide, [OH-] with dimethylamine, CNC	81.4	O···H 1.63 Å
fluoride, [F-] with methane, C	29.7	F···H 1.85 Å
N=C[C@@H]1CO1 with ethylene, C=C	9.1	O···H 2.68 Å

12
[OH-] and CNC, energy gained on contact 81.4 kJ/mol
O 2.081 -1.281 -0.040
H 2.980 -1.004 0.157
C -0.415 0.651 -1.121
N 0.131 0.544 0.212
C -0.824 -0.089 1.091
H 0.350 1.026 -1.800
H -1.265 1.345 -1.144
H -0.767 -0.316 -1.522
H 0.980 -0.097 0.154
H -0.367 -0.258 2.066
H -1.174 -1.066 0.715
H -1.710 0.544 1.232

6
[F-] and C, energy gained on contact 29.7 kJ/mol
F -1.589 -0.787 1.722
C 0.313 0.155 -0.340
H -0.179 0.221 -1.311
H -0.399 -0.198 0.432
H 1.155 -0.534 -0.424
H 0.698 1.143 -0.079

16
N=C[C@@H]1CO1 and C=C, energy gained on contact 9.1 kJ/mol
N -2.068 -0.105 -0.500
C -1.202 0.802 -0.304
C 0.166 0.821 -0.893
C 0.339 0.943 -2.346
O 0.504 -0.312 -1.684
H -1.663 -0.819 -1.111
H -1.456 1.640 0.342
H 0.959 1.177 -0.247
H 1.249 1.374 -2.741
H -0.546 1.014 -2.966
C 0.144 -0.892 2.499
C 1.094 -1.283 1.651
H -0.897 -0.881 2.209
H 0.383 -0.578 3.505
H 2.136 -1.300 1.940
H 0.858 -1.600 0.644